## Isomers, computed (gas phase, 298.15 K, machine-learned potential, ±0.3 kcal/mol)

### C14H24N2OS2

isomer: enthalpy above the lowest of these (kcal/mol)
CC[C@@H](CCO)[C@@H]1CCS[C@@H]([C@@H](C)c2nncs2)C1: 3.1
CC[C@@H](CCO)[C@@H]1CCS[C@H]([C@H](C)c2nncs2)C1: 2.4
CC[C@@H](CCO)[C@@H]1CCS[C@@H]([C@H](C)c2nncs2)C1: 0.6
CC[C@@H](CCO)[C@@H]1CCS[C@H]([C@@H](C)c2nncs2)C1: 0.0

### C8H8FN3O2

CCOc1c(F)n[nH]c1C#C/C=N/O: 1.2
CCOc1c(F)n[nH]c1C#C/C=N\O: 0.0